Conformers of C#CCC[SiH2]c1ccco1 (calculated, gas phase, atoms numbered as in the SMILES, hydrogens last, from a machine-learned potential, ±0.1 kcal/mol)

conformer	shape	ΔE (kcal/mol)
1	C2-C3-C4-Si5 62°; C3-C4-Si5-C6 49°; C4-Si5-C6-C7 -119°	0.00
2	C2-C3-C4-Si5 -180°; C3-C4-Si5-C6 55°; C4-Si5-C6-C7 -121°	0.11
3	C2-C3-C4-Si5 -60°; C3-C4-Si5-C6 -165°; C4-Si5-C6-C7 -124°	0.49
4	C2-C3-C4-Si5 -63°; C3-C4-Si5-C6 -58°; C4-Si5-C6-C7 -119°	0.51
5	C2-C3-C4-Si5 179°; C3-C4-Si5-C6 -178°; C4-Si5-C6-C7 -122°	0.68